Geometry, calculated (gas phase, Å, at the energy minimum)

CC(O)(O)C(N)=O, C3H7NO3

14
C3H7NO3
C -0.7720 -0.6916 0.3530
H -0.1090 0.2830 -2.0786
H -1.1710 0.9417 1.4887
O 1.4432 -1.1201 -0.3619
C 0.3795 0.8338 -1.2779
O -1.0626 -1.8247 0.0086
H 0.8855 -1.9097 -0.4309
H 1.5903 0.1146 1.5328
H 1.3600 1.1633 -1.6118
N -1.5690 0.1182 1.0753
H -0.2240 1.6999 -1.0152
C 0.5714 -0.0709 -0.0783
H -2.4281 -0.2547 1.4354
O 1.1059 0.7173 0.9608

Rotational constants (GHz): 3.545, 2.498, 2.077

CC(O)(O)CBr, C3H7BrO2

13
C3H7BrO2
H -0.6324 0.4502 -1.9187
H 0.9461 0.4495 1.7949
H 1.2208 -1.0947 -1.2642
O -0.3123 1.0018 -1.1973
C -0.8173 -0.8921 0.2018
Br -1.2415 -2.0445 -1.3123
H -1.7533 -0.4352 0.5033
C 0.5228 1.0448 0.9899
O 1.4136 -0.4384 -0.5865
H -0.4277 -1.5438 0.9760
H -0.3766 1.5490 1.3342
H 1.2507 1.7889 0.6776
C 0.2072 0.1643 -0.1986

Rotational constants (GHz): 5.070, 1.199, 1.199